Reaction enthalpies from bond strengths, computed (isolated molecules, 298.15 K, bond dissociation enthalpies in kJ/mol, from a machine-learned potential, ±1.9 kJ/mol)

CN(C)CN=CCBr + hydrogen, [H][H] -> CC=NCN(C)C + hydrogen bromide, Br
Broken: C-Br in CN(C)CN=CCBr 247.2, H-H in hydrogen, [H][H] 435.4
Formed: C-H in CC=NCN(C)C 381.1, Br-H in hydrogen bromide, Br 364.7
ΔH = 682.6 - 745.8 = -63.2 kJ/mol